Bond dissociation enthalpy by substituent (calculated, gas phase, 298.15 K, from a machine-learned potential, ±3 kJ/mol)

substituent	molecule	product	bond dissociation enthalpy (kJ/mol)
methylthio	CSC(NC(=O)c1ccccc1)[N+](=O)[O-]	CSC([NH])[N+](=O)[O-] + O=[C]c1ccccc1	395.2
bromo	O=C(NC(Br)[N+](=O)[O-])c1ccccc1	O=[C]c1ccccc1 + [NH]C(Br)[N+](=O)[O-]	395.7
tert-butyl	CC(C)(C)C(NC(=O)c1ccccc1)[N+](=O)[O-]	CC(C)(C)C([NH])[N+](=O)[O-] + O=[C]c1ccccc1	400.3
ethyl	CCC(NC(=O)c1ccccc1)[N+](=O)[O-]	CCC([NH])[N+](=O)[O-] + O=[C]c1ccccc1	400.6
methyl	CC(NC(=O)c1ccccc1)[N+](=O)[O-]	CC([NH])[N+](=O)[O-] + O=[C]c1ccccc1	401.9
acetoxy	CC(=O)OC(NC(=O)c1ccccc1)[N+](=O)[O-]	CC(=O)OC([NH])[N+](=O)[O-] + O=[C]c1ccccc1	403.3
chloro	O=C(NC(Cl)[N+](=O)[O-])c1ccccc1	O=[C]c1ccccc1 + [NH]C(Cl)[N+](=O)[O-]	403.7
cyclopropyl	O=C(NC(C1CC1)[N+](=O)[O-])c1ccccc1	O=[C]c1ccccc1 + [NH]C(C1CC1)[N+](=O)[O-]	403.9
isopropyl	CC(C)C(NC(=O)c1ccccc1)[N+](=O)[O-]	CC(C)C([NH])[N+](=O)[O-] + O=[C]c1ccccc1	404.2
hydroxy	O=C(NC(O)[N+](=O)[O-])c1ccccc1	O=[C]c1ccccc1 + [NH]C(O)[N+](=O)[O-]	404.9
fluoro	O=C(NC(F)[N+](=O)[O-])c1ccccc1	O=[C]c1ccccc1 + [NH]C(F)[N+](=O)[O-]	405.8
vinyl	C=CC(NC(=O)c1ccccc1)[N+](=O)[O-]	C=CC([NH])[N+](=O)[O-] + O=[C]c1ccccc1	406.2
acetyl	CC(=O)C(NC(=O)c1ccccc1)[N+](=O)[O-]	CC(=O)C([NH])[N+](=O)[O-] + O=[C]c1ccccc1	406.8
hydroxymethyl	O=C(NC(CO)[N+](=O)[O-])c1ccccc1	O=[C]c1ccccc1 + [NH]C(CO)[N+](=O)[O-]	407.7
methoxycarbonyl	COC(=O)C(NC(=O)c1ccccc1)[N+](=O)[O-]	COC(=O)C([NH])[N+](=O)[O-] + O=[C]c1ccccc1	408.9
ethynyl	C#CC(NC(=O)c1ccccc1)[N+](=O)[O-]	C#CC([NH])[N+](=O)[O-] + O=[C]c1ccccc1	410.1
trifluoromethyl	O=C(NC([N+](=O)[O-])C(F)(F)F)c1ccccc1	O=[C]c1ccccc1 + [NH]C([N+](=O)[O-])C(F)(F)F	410.3
carboxy	O=C(NC(C(=O)O)[N+](=O)[O-])c1ccccc1	O=[C]c1ccccc1 + [NH]C(C(=O)O)[N+](=O)[O-]	410.6
formyl	O=CC(NC(=O)c1ccccc1)[N+](=O)[O-]	[NH]C(C=O)[N+](=O)[O-] + O=[C]c1ccccc1	414.1
carbamoyl	NC(=O)C(NC(=O)c1ccccc1)[N+](=O)[O-]	[NH]C(C(N)=O)[N+](=O)[O-] + O=[C]c1ccccc1	414.9